Calculated enthalpies of isomers (isolated molecules, 298.15 K):

C16H20ClN3 (±1.3 kJ/mol)

isomer: ΔH relative to the lowest isomer listed (kJ/mol)
- Clc1nc(CCC[C@@H]2C[C@@H]3CC[C@@H]3C2)cc2[nH]cnc12: 12.1
- Clc1nc(CCC[C@H]2C[C@@H]3CC[C@@H]3C2)cc2[nH]cnc12: 0.0

C3H6OS2 (±0.7 kJ/mol)

- S/C=C/OCS: 5.1
- S/C=C\OCS: 0.0

C5H5NO3 (±0.8 kJ/mol)

- C#CC/C=C\O[N+](=O)[O-]: 2.2
- C#CC/C=C/O[N+](=O)[O-]: 0.0

C13H17FOS (±3 kJ/mol)

- C[S@](=O)[C@@H]1CC[C@@H](c2ccc(F)cc2)CC1: 82.5
- CC(C)(C)CSC(=O)Cc1ccc(F)cc1: 0.0

C9H12N3O2PS (±3 kJ/mol)

- CP(C)NC(=S)Nc1ccc([N+](=O)[O-])cc1: 173.0
- COC(=O)c1csc(CN(C#N)P(C)C)n1: 0.0

C10H21N3 (±1 kJ/mol)

- CN[C@H]1CCC[C@@H]2CCNC[C@@H]2N1: 28.6
- CN[C@H]1CCC[C@H]2CCNC[C@H]2N1: 1.9
- CN[C@H]1CCC[C@H]2CCNC[C@@H]2N1: 0.3
- CN[C@H]1CCC[C@@H]2CCNC[C@H]2N1: 0.0